# Reaction energies (calculated, isolated molecules, 298.15 K, ±0.6 kcal/mol)

reaction: ΔH (kcal/mol)
CC(C)C1CCC(Oc2ccccc2)C1 + nitric acid (O[N+](=O)[O-]) -> CC(C)C1CCC(Oc2ccc([N+](=O)[O-])cc2)C1 + water (O): -32.1
CC(C)C1CCC(Oc2ccccc2)C1 + chlorine (ClCl) -> CC(C)(Cl)C1CCC(Oc2ccccc2)C1 + hydrogen chloride (Cl): -34.1
CC(C)C1CCC(S(C)(=O)=O)C1 + methane (C) -> CC1CCC(S(C)(=O)=O)C1 + propane (CCC): 4.2
CC(C)C1CCC(S(C)(=O)=O)C1 + chlorine (ClCl) -> CC(C)C1CCC(Cl)(S(C)(=O)=O)C1 + hydrogen chloride (Cl): -28.1
CC1CCC(C#N)C1 + methane (C) -> hydrogen cyanide (C#N) + CC1CCC(C)C1: 10.1
CC1CCC(C#N)C1 + chlorine (ClCl) -> CC1CC(Cl)C(C#N)C1 + hydrogen chloride (Cl): -30.0
CC1CCC(C(=O)O)C1 + methane (C) -> CC1CCC(C)C1 + formic acid (O=CO): 9.9
CC1CCC(C(=O)O)C1 -> methylcyclopentane (CC1CCCC1) + carbon dioxide (O=C=O): -4.6
CC1CCC(C=O)C1 + methane (C) -> formaldehyde (C=O) + CC1CCC(C)C1: 11.2
CC1CCC(C=O)C1 + methanol (CO) -> COC(O)C1CCC(C)C1: -11.8
CC1CCC(Cc2ccccc2)C1 + nitric acid (O[N+](=O)[O-]) -> CC1CCC(Cc2ccc([N+](=O)[O-])cc2)C1 + water (O): -31.3
CC1CCC(Cc2ccccc2)C1 + nitric acid (O[N+](=O)[O-]) -> CC1CCC(Cc2ccccc2[N+](=O)[O-])C1 + water (O): -28.5
CC1CCC(N)C1 + chlorine (ClCl) -> NC1CCC(CCl)C1 + hydrogen chloride (Cl): -29.1
CC1CCC(N)C1 + chlorine (ClCl) -> CC1CCC(N)(Cl)C1 + hydrogen chloride (Cl): -37.9
CC1CCC(O)C1 -> CC1C=CCC1 + water (O): 8.9
CC1CCC(O)C1 + chlorine (ClCl) -> CC1(Cl)CCC(O)C1 + hydrogen chloride (Cl): -34.4
CC1CCC([N+](=O)[O-])C1 + chlorine (ClCl) -> CC1CC(Cl)C([N+](=O)[O-])C1 + hydrogen chloride (Cl): -29.1
CC1CCC([N+](=O)[O-])C1 + 3 hydrogen ([H][H]) -> CC1CCC(N)C1 + 2 water (O): -101.4
CCC1CCC(C(C)=O)C1 + water (O) -> CCC1CCC(C(C)(O)O)C1: -5.3
CCC1CCC(C(C)=O)C1 + hydrogen ([H][H]) -> CCC1CCC(C(C)O)C1: -13.4
CCC1CCC(C(F)(F)F)C1 + chlorine (ClCl) -> CCC1CCC(Cl)(C(F)(F)F)C1 + hydrogen chloride (Cl): -27.4
CCC1CCC(C(F)(F)F)C1 + methane (C) -> ethane (CC) + CC1CCC(C(F)(F)F)C1: 2.6
CCC1CCC(C(N)=O)C1 + methane (C) -> CCC1CCC(C)C1 + formamide (NC=O): 8.7
CCC1CCC(C(N)=O)C1 + chlorine (ClCl) -> CCC1CC(Cl)C(C(N)=O)C1 + hydrogen chloride (Cl): -32.4